Electron affinities of radicals, computed (gas phase, 298.15 K, ±0.5 kcal/mol)

radical	anion	electron affinity (kcal/mol)
[C]#CCC(C=O)CF	[C-]#CCC(C=O)CF	78.1
C#CC[C](C=O)CF	C#CC[C-](C=O)CF	57.4